Computed reaction enthalpies from bond strengths (gas phase, 298.15 K, bond dissociation enthalpies in kJ/mol, ±2 kJ/mol):

CSCCC(C)C1CC1 + hydrogen fluoride, F → fluorocyclopropane, FC1CC1 + CCCCSC
Broken: C-C in CSCCC(C)C1CC1 408, F-H in hydrogen fluoride, F 570
Formed: C-F in fluorocyclopropane, FC1CC1 501, C-H in CCCCSC 413
ΔH = 978 - 914 = 64 kJ/mol

CSCCC(C)N + ammonia, N → methylamine, CN + CSCCCN
Broken: C-C in CSCCC(C)N 349, N-H in ammonia, N 449
Formed: C-N in methylamine, CN 352, C-H in CSCCCN 385
ΔH = 798 - 737 = 61 kJ/mol